# Reaction thermochemistry (calculated, gas phase, 298.15 K, from a machine-learned potential, ±0.6 kcal/mol)

{"reaction": "CC#CN(C(=O)NC)[N+](=O)[O-] + O = CC#CN(C(=O)O)[N+](=O)[O-] + CN", "heat_of_reaction_kcal_per_mol": 10.2}
{"reaction": "C#CN(C(=O)O)[N+](=O)[O-] + CC = CC#CN(C(=O)O)[N+](=O)[O-] + C", "heat_of_reaction_kcal_per_mol": -8.7}
{"reaction": "COC(=O)C(O)CC(O)S = COC(=O)C=CC(O)S + O", "heat_of_reaction_kcal_per_mol": 10.7}
{"reaction": "COC(=O)C=CC(=O)S + [H][H] = COC(=O)C=CC(O)S", "heat_of_reaction_kcal_per_mol": -9.6}
{"reaction": "CC(CC(N)(C#N)CO)=NO + O = CC(=O)CC(N)(C#N)CO + NO", "heat_of_reaction_kcal_per_mol": 9.8}
{"reaction": "C#N + CC(=O)CC(C)(N)CO = CC(=O)CC(N)(C#N)CO + C", "heat_of_reaction_kcal_per_mol": -6.1}
{"reaction": "C#CC + CCCl = C#CCCCl + C", "heat_of_reaction_kcal_per_mol": -1.2}
{"reaction": "C#CC=C + Cl = C#CCCCl", "heat_of_reaction_kcal_per_mol": -13.0}
{"reaction": "C=CC=CC(O)CC(C)C = C=CC=CC=CC(C)C + O", "heat_of_reaction_kcal_per_mol": 3.3}
{"reaction": "C=CC=CC=CC(C)(C)Cl + Cl = C=CC=CC=CC(C)C + ClCl", "heat_of_reaction_kcal_per_mol": 32.3}
{"reaction": "Cc1cccc(NCC(C)Br)c1 = C=CCNc1cccc(C)c1 + Br", "heat_of_reaction_kcal_per_mol": 20.9}
{"reaction": "Cc1cccc(NCCCBr)c1 = C=CCNc1cccc(C)c1 + Br", "heat_of_reaction_kcal_per_mol": 18.4}